Calculated reaction enthalpies from bond strengths (gas phase, 298.15 K, bond dissociation enthalpies in kcal/mol, ±0.5 kcal/mol)

C=CC=COC + BrBr -> COC=CBr + C=CBr: ΔH 3.7 kcal/mol
  broken: C-C in C=CC=COC 116.9, Br-Br in BrBr 46.0
  formed: C-Br in COC=CBr 79.4, C-Br in C=CBr 79.8